## Computed tautomeric equilibria (gas phase, 298.15 K, from a machine-learned potential, ±2 kJ/mol)

tautomer A,tautomer B,ΔH (A to B) (kJ/mol),ΔG (A to B) (kJ/mol),B at equilibrium (%)
OC1=CC(C2CC2)CCN1S,O=C1CC(C2CC2)CCN1S,-78,-81,>99
OCC1CCN=C(O)C1,O=C1CC(CO)CCN1,-41,-42,>99
OCC1C=C(O)NCC1,O=C1CC(CO)CCN1,-87,-89,>99
OCC1C=C(O)N(Br)CC1,O=C1CC(CO)CCN1Br,-81,-83,>99
OCC1C=C(O)N(C(F)(F)F)CC1,O=C1CC(CO)CCN1C(F)(F)F,-81,-83,>99
OCC1C=C(O)N(Cc2ccccc2)CC1,O=C1CC(CO)CCN1Cc1ccccc1,-96,-98,>99
OCC1C=C(O)N(Cl)CC1,O=C1CC(CO)CCN1Cl,-72,-75,>99
O=[N+]([O-])N1CCC(CO)C=C1O,O=C1CC(CO)CCN1[N+](=O)[O-],-53,-55,>99
OCC1C=C(O)N(c2ccccc2)CC1,O=C1CC(CO)CCN1c1ccccc1,-79,-82,>99